**Tautomeric equilibria (calculated, isolated molecules, 298.15 K, ±0.03 eV)**

tautomer A: tautomer B; ΔH (A to B) (eV); ΔG (A to B) (eV)
C=CCNS(=O)(=O)C1=CC=CC(=O)C1: C=CCNS(=O)(=O)c1cccc(O)c1; -0.754; -0.717